**Effects of one substituent, calculated (isolated molecules, 298.15 K, machine-learned potential, ±2 kJ/mol)**

**Bond dissociation enthalpy**

substituent: molecule; product; bond dissociation enthalpy (kJ/mol)
methoxycarbonyl: COC(=O)CCCN; COC(=O)CC[CH]N + [H]; 383.2
dimethylphosphino: CP(C)CCCN; CP(C)CC[CH]N + [H]; 383.7
phenyl: NCCCc1ccccc1; N[CH]CCc1ccccc1 + [H]; 384.9
nitro: NCCC[N+](=O)[O-]; N[CH]CC[N+](=O)[O-] + [H]; 386.9
dimethylamino: CN(C)CCCN; CN(C)CC[CH]N + [H]; 389.3

acetoxy: CC(=O)OCC(N)C#N; CC(=O)OC[C](N)C#N + [H]; 336.0
methoxymethyl: COCCC(N)C#N; COCC[C](N)C#N + [H]; 341.6
formyl: N#CC(N)CC=O; N#C[C](N)CC=O + [H]; 343.1
fluoromethyl: N#CC(N)CCF; N#C[C](N)CCF + [H]; 343.6
methoxycarbonyl: COC(=O)CC(N)C#N; COC(=O)C[C](N)C#N + [H]; 343.9

**Deprotonation enthalpy**

substituent: molecule; product; deprotonation enthalpy (kJ/mol)
hydroxy: COC(O)C(=O)CO; COC([O-])C(=O)CO; 1470.0
carbamoyl: COC(O)C(=O)CC(N)=O; COC([O-])C(=O)CC(N)=O; 1473.3
2-thienyl: COC(O)C(=O)Cc1cccs1; COC([O-])C(=O)Cc1cccs1; 1480.5
isopropyl: COC(O)C(=O)CC(C)C; COC([O-])C(=O)CC(C)C; 1493.6
H: COC(O)C(C)=O; COC([O-])C(C)=O; 1498.3